Conformers, calculated (isolated molecules, atoms numbered as in the SMILES, hydrogens last, machine-learned potential, ±0.004 eV)

O=CC(=O)CCl:

| conformer | shape | ΔE (eV) |
| --- | --- | --- |
| 1 | O1-C2-C3-O4 -179°; C2-C3-C5-Cl6 179° | 0.000 |
| 2 | O1-C2-C3-O4 163°; C2-C3-C5-Cl6 -74° | 0.005 |
| 3 | O1-C2-C3-O4 -14°; C2-C3-C5-Cl6 -54° | 0.175 |

O=CC(=O)CF:

| conformer | shape | ΔE (eV) |
| --- | --- | --- |
| 1 | O1-C2-C3-O4 179°; C2-C3-C5-F6 179° | 0.000 |
| 2 | O1-C2-C3-O4 156°; C2-C3-C5-F6 -54° | 0.069 |
| 3 | O1-C2-C3-O4 24°; C2-C3-C5-F6 17° | 0.182 |

O=CCB(O)O:

| conformer | shape | ΔE (eV) |
| --- | --- | --- |
| 1 | O1-C2-C3-B4 10°; C2-C3-B4-O5 -7°; C3-B4-O5-H10 1°; C3-B4-O6-H11 179°; hydrogen bond O5-H···O1 1.91 Å | 0.000 |
| 2 | O1-C2-C3-B4 -114°; C2-C3-B4-O5 133°; C3-B4-O5-H10 -2°; C3-B4-O6-H11 180° | 0.159 |
| 3 | O1-C2-C3-B4 -113°; C2-C3-B4-O5 -33°; C3-B4-O5-H10 180°; C3-B4-O6-H11 178° | 0.273 |

O=CCC(=O)Br:

| conformer | shape | ΔE (eV) |
| --- | --- | --- |
| 1 | O1-C2-C3-C4 -142°; C2-C3-C4-O5 -4° | 0.000 |
| 2 | O1-C2-C3-C4 7°; C2-C3-C4-O5 -100° | 0.024 |

O=CCC(=O)C(=O)O:

| conformer | shape | ΔE (eV) |
| --- | --- | --- |
| 1 | O1-C2-C3-C4 12°; C2-C3-C4-O5 -109°; C3-C4-C6-O7 6°; C4-C6-O8-H12 0°; hydrogen bond O8-H···O5 2.06 Å | 0.000 |
| 2 | O1-C2-C3-C4 -127°; C2-C3-C4-O5 5°; C3-C4-C6-O7 2°; C4-C6-O8-H12 0°; hydrogen bond O8-H···O5 2.05 Å | 0.046 |
| 3 | O1-C2-C3-C4 -4°; C2-C3-C4-O5 116°; C3-C4-C6-O7 -20°; C4-C6-O8-H12 180° | 0.089 |
| 4 | O1-C2-C3-C4 129°; C2-C3-C4-O5 -2°; C3-C4-C6-O7 -2°; C4-C6-O8-H12 -180° | 0.137 |
| 5 | O1-C2-C3-C4 1°; C2-C3-C4-O5 117°; C3-C4-C6-O7 158°; C4-C6-O8-H12 180° | 0.170 |

O=CCC(=O)CF:

| conformer | shape | ΔE (eV) |
| --- | --- | --- |
| 1 | O1-C2-C3-C4 3°; C2-C3-C4-O5 -112°; C3-C4-C6-F7 16° | 0.000 |
| 2 | O1-C2-C3-C4 -127°; C2-C3-C4-O5 2°; C3-C4-C6-F7 3° | 0.044 |